Conformers (computed, gas phase, atoms numbered as in the SMILES, hydrogens last, ±0.004 eV):

CC[C@@H]1C[C@@H](C=O)OC1=O

| conformer | shape | energy above the lowest (eV) |
| --- | --- | --- |
| 1 | C1-C2-C3-C4 59°; C4-C5-C6-O7 -35° | 0.000 |
| 2 | C1-C2-C3-C4 -168°; C4-C5-C6-O7 -37° | 0.008 |
| 3 | C1-C2-C3-C4 -178°; C4-C5-C6-O7 -90° | 0.021 |
| 4 | C1-C2-C3-C4 56°; C4-C5-C6-O7 -92° | 0.025 |
| 5 | C1-C2-C3-C4 -66°; C4-C5-C6-O7 96° | 0.034 |

CSCC(=O)OCN

| conformer | shape | energy above the lowest (eV) |
| --- | --- | --- |
| 1 | C1-S2-C3-C4 71°; S2-C3-C4-O5 -86°; C3-C4-O6-C7 -175°; C4-O6-C7-N8 178°; O6-C7-N8-H16 -61° | 0.000 |
| 2 | C1-S2-C3-C4 -70°; S2-C3-C4-O5 87°; C3-C4-O6-C7 174°; C4-O6-C7-N8 -176°; O6-C7-N8-H16 -62° | 0.000 |
| 3 | C1-S2-C3-C4 -82°; S2-C3-C4-O5 -101°; C3-C4-O6-C7 -177°; C4-O6-C7-N8 179°; O6-C7-N8-H16 -61° | 0.047 |
| 4 | C1-S2-C3-C4 69°; S2-C3-C4-O5 -12°; C3-C4-O6-C7 178°; C4-O6-C7-N8 -180°; O6-C7-N8-H16 -61° | 0.054 |
| 5 | C1-S2-C3-C4 -179°; S2-C3-C4-O5 -1°; C3-C4-O6-C7 -180°; C4-O6-C7-N8 179°; O6-C7-N8-H16 61° | 0.111 |

C=CCNC(=O)[C@@H](CC=O)Cc1ccccc1

| conformer | shape | energy above the lowest (eV) |
| --- | --- | --- |
| 1 | C1-C2-C3-N4 -122°; C2-C3-N4-C5 -122°; C3-N4-C5-O6 -9°; N4-C5-C7-C8 128°; C5-C7-C8-C9 -169° | 0.000 |
| 2 | C1-C2-C3-N4 120°; C2-C3-N4-C5 79°; C3-N4-C5-O6 8°; N4-C5-C7-C8 92°; C5-C7-C8-C9 -78°; hydrogen bond N4-H···O10 2.18 Å | 0.017 |
| 3 | C1-C2-C3-N4 124°; C2-C3-N4-C5 97°; C3-N4-C5-O6 11°; N4-C5-C7-C8 133°; C5-C7-C8-C9 -66° | 0.027 |
| 4 | C1-C2-C3-N4 -8°; C2-C3-N4-C5 136°; C3-N4-C5-O6 -10°; N4-C5-C7-C8 139°; C5-C7-C8-C9 -168° | 0.033 |
| 5 | C1-C2-C3-N4 122°; C2-C3-N4-C5 93°; C3-N4-C5-O6 11°; N4-C5-C7-C8 157°; C5-C7-C8-C9 -65° | 0.100 |

O=C(/C=C(/O)c1ccc(Cl)cc1)CBr

| conformer | shape | energy above the lowest (eV) |
| --- | --- | --- |
| 1 | O1-C2-C3-C4 -6°; C3-C4-O5-H16 169°; C3-C4-C6-C7 132°; O1-C2-C13-Br14 118° | 0.000 |
| 2 | O1-C2-C3-C4 -1°; C3-C4-O5-H16 170°; C3-C4-C6-C7 131°; O1-C2-C13-Br14 120° | 0.000 |
| 3 | O1-C2-C3-C4 161°; C3-C4-O5-H16 -7°; C3-C4-C6-C7 -55°; O1-C2-C13-Br14 115° | 0.044 |

CCc1ccc(COC)o1

| conformer | shape | energy above the lowest (eV) |
| --- | --- | --- |
| 1 | C1-C2-C3-C4 -115°; C5-C6-C7-O8 112°; C6-C7-O8-C9 -66° | 0.000 |
| 2 | C1-C2-C3-C4 0°; C5-C6-C7-O8 111°; C6-C7-O8-C9 -66° | 0.001 |
| 3 | C1-C2-C3-C4 115°; C5-C6-C7-O8 111°; C6-C7-O8-C9 -66° | 0.002 |
| 4 | C1-C2-C3-C4 120°; C5-C6-C7-O8 -81°; C6-C7-O8-C9 -63° | 0.015 |
| 5 | C1-C2-C3-C4 117°; C5-C6-C7-O8 83°; C6-C7-O8-C9 63° | 0.019 |

CC(=O)CCC(=O)NCCO

| conformer | shape | energy above the lowest (eV) |
| --- | --- | --- |
| 1 | C1-C2-C4-C5 175°; C2-C4-C5-C6 -62°; C4-C5-C6-O7 -45°; C5-C6-N8-C9 -166°; C6-N8-C9-C10 71°; hydrogen bond O11-H···O3 2.04 Å | 0.000 |
| 2 | C1-C2-C4-C5 170°; C2-C4-C5-C6 -60°; C4-C5-C6-O7 -46°; C5-C6-N8-C9 -165°; C6-N8-C9-C10 73°; hydrogen bond O11-H···O3 2.05 Å | 0.000 |
| 3 | C1-C2-C4-C5 -171°; C2-C4-C5-C6 76°; C4-C5-C6-O7 88°; C5-C6-N8-C9 180°; C6-N8-C9-C10 -71°; hydrogen bond N8-H···O3 2.17 Å; hydrogen bond O11-H···O7 1.86 Å | 0.062 |
| 4 | C1-C2-C4-C5 170°; C2-C4-C5-C6 -66°; C4-C5-C6-O7 -46°; C5-C6-N8-C9 -180°; C6-N8-C9-C10 64°; hydrogen bond O11-H···O7 1.86 Å | 0.080 |
| 5 | C1-C2-C4-C5 171°; C2-C4-C5-C6 -67°; C4-C5-C6-O7 -43°; C5-C6-N8-C9 -173°; C6-N8-C9-C10 -69°; hydrogen bond O11-H···O7 1.85 Å | 0.085 |